Calculated electron affinities of radicals (isolated molecules, 298.15 K, from a machine-learned potential, ±0.5 kcal/mol)

{"radical": "[CH2]C(=O)Oc1ncc(CC)cn1", "anion": "[CH2-]C(=O)Oc1ncc(CC)cn1", "electron_affinity_kcal_per_mol": 49.6}